Conformers of C/N=C(/CF)CP(C)C, computed (gas phase, atoms numbered as in the SMILES, hydrogens last, machine-learned potential, ±0.1 kcal/mol)

conformer,shape,energy above the lowest (kcal/mol)
1,N2-C3-C4-F5 -134°; N2-C3-C6-P7 -110°; C3-C6-P7-C8 76°,0.00
2,N2-C3-C4-F5 -145°; N2-C3-C6-P7 -84°; C3-C6-P7-C8 -74°,0.17
3,N2-C3-C4-F5 144°; N2-C3-C6-P7 -76°; C3-C6-P7-C8 -81°,0.23
4,N2-C3-C4-F5 -161°; N2-C3-C6-P7 -93°; C3-C6-P7-C8 -57°,0.25
5,N2-C3-C4-F5 -154°; N2-C3-C6-P7 -98°; C3-C6-P7-C8 36°,0.67